Calculated bonds broken and formed (isolated molecules, 298.15 K, bond dissociation enthalpies in kJ/mol, machine-learned potential, ±2 kJ/mol):

COC(=O)C1CN([N+](=O)[O-])CCO1 + N (ammonia) → NC1CN([N+](=O)[O-])CCO1 + COC=O (methyl formate); broken C-C in COC(=O)C1CN([N+](=O)[O-])CCO1 369.0, N-H in N (ammonia) 448.6; formed C-N in NC1CN([N+](=O)[O-])CCO1 381.2, C-H in COC=O (methyl formate) 415.9; ΔH 817.6 - 797.1 = 20.5 kJ/mol

COC(=O)C1CN(c2ccccc2)CCO1 + Br (hydrogen bromide) → COC(=O)C1CN(Br)CCO1 + c1ccccc1 (benzene); broken N-C in COC(=O)C1CN(c2ccccc2)CCO1 401.9, Br-H in Br (hydrogen bromide) 364.7; formed N-Br in COC(=O)C1CN(Br)CCO1 201.8, C-H in c1ccccc1 (benzene) 471.0; ΔH 766.6 - 672.8 = 93.8 kJ/mol

COC(=O)C1CNCCO1 + ClCl (chlorine) → Cl (hydrogen chloride) + COC(=O)C1CN(Cl)CCO1; broken H-N in COC(=O)C1CNCCO1 396.3, Cl-Cl in ClCl (chlorine) 242.0; formed H-Cl in Cl (hydrogen chloride) 431.1, N-Cl in COC(=O)C1CN(Cl)CCO1 245.3; ΔH 638.3 - 676.4 = -38.1 kJ/mol